Conformers of C=C/C=C(\C(=C)C)C(=O)OC(F)(F)F, calculated (gas phase, atoms numbered as in the SMILES, hydrogens last, from a machine-learned potential, ±0.1 kcal/mol)

conformer	shape	ΔE (kcal/mol)
1	C1-C2-C3-C4 179°; C3-C4-C5-C6 -64°; C3-C4-C8-O9 177°; C4-C8-O10-C11 179°; C8-O10-C11-F12 -61°	0.00
2	C1-C2-C3-C4 179°; C3-C4-C5-C6 -67°; C3-C4-C8-O9 -5°; C4-C8-O10-C11 180°; C8-O10-C11-F12 62°	0.32
3	C1-C2-C3-C4 -30°; C3-C4-C5-C6 -73°; C3-C4-C8-O9 -179°; C4-C8-O10-C11 -180°; C8-O10-C11-F12 -61°	4.93
4	C1-C2-C3-C4 -26°; C3-C4-C5-C6 -75°; C3-C4-C8-O9 -1°; C4-C8-O10-C11 180°; C8-O10-C11-F12 62°	5.03